# Calculated bond dissociation enthalpies of CS(=O)(=O)CC(O)Br (gas phase, 298.15 K, some bonds left out, machine-learned potential, ±0.5 kcal/mol)

{"bond": "C-Br", "radicals_formed": "CS(=O)(=O)C[CH]O + [Br]", "bond_dissociation_enthalpy_kcal_per_mol": 65.1}
{"bond": "C-S", "radicals_formed": "C[S](=O)=O + [CH2]C(O)Br", "bond_dissociation_enthalpy_kcal_per_mol": 70.1}
{"bond": "C-S", "radicals_formed": "[CH3] + O=[S](=O)CC(O)Br", "bond_dissociation_enthalpy_kcal_per_mol": 72.5}
{"bond": "C-C", "radicals_formed": "[CH2]S(C)(=O)=O + O[CH]Br", "bond_dissociation_enthalpy_kcal_per_mol": 91.4}
{"bond": "C-H", "radicals_formed": "CS(=O)(=O)C[C](O)Br + [H]", "bond_dissociation_enthalpy_kcal_per_mol": 94.3}
{"bond": "C-O", "radicals_formed": "CS(=O)(=O)C[CH]Br + [OH]", "bond_dissociation_enthalpy_kcal_per_mol": 96.3}
{"bond": "C-H", "radicals_formed": "[CH2]S(=O)(=O)CC(O)Br + [H]", "bond_dissociation_enthalpy_kcal_per_mol": 104.1}
{"bond": "O-H", "radicals_formed": "CS(=O)(=O)CC([O])Br + [H]", "bond_dissociation_enthalpy_kcal_per_mol": 108.8}